# Calculated dissociation curves (isolated molecules, molecules kept rigid in the shapes that they have in contact, zero with the same shapes far apart, machine-learned potential, ±0.1 kcal/mol)

## OC=O and O=CC=O, H···O

distance (Å): energy (kcal/mol)
- 1.43: -1.7
- 1.63: -7.5
- 1.83: -8.7
- 2.03: -8.0
- 2.23: -6.9
- 2.53: -5.0
- 2.83: -3.6
- 3.33: -2.1
- 3.83: -1.3
- 4.83: -0.6
- 5.83: -0.3
- 7.83: -0.1

## C[P@@H]CCl and Cc1ccccc1, Cl···C

- 3.37: -2.9
- 3.57: -5.0
- 3.77: -5.5
- 3.97: -5.2
- 4.17: -4.6
- 4.47: -3.6
- 4.77: -2.7
- 5.27: -1.6
- 5.77: -1.0
- 6.77: -0.4
- 7.77: -0.2
- 9.77: -0.1

## CC(C)F and CN, C···N

- 3.18: -2.2
- 3.38: -3.6
- 3.58: -3.9
- 3.78: -3.7
- 3.98: -3.3
- 4.28: -2.6
- 4.58: -2.0
- 5.08: -1.2
- 5.58: -0.8
- 6.58: -0.3
- 7.58: -0.2
- 9.58: -0.1

## N#C[C@@H]1CCN1 and CO, N···O

- 2.52: -3.0
- 2.72: -5.8
- 2.92: -6.4
- 3.12: -6.0
- 3.32: -5.3
- 3.62: -4.2
- 3.92: -3.2
- 4.42: -2.1
- 4.92: -1.4
- 5.92: -0.6
- 6.92: -0.3
- 8.92: -0.1